Computed enthalpies of isomers (gas phase, 298.15 K)

C7H9FO2 (±0.2 kcal/mol):

{"isomer": "C=CO[C@@H](/C=C\\F)[C@H]1CO1", "relative_enthalpy_kcal_per_mol": 0.0}
{"isomer": "C=CO[C@@H](/C=C\\F)[C@@H]1CO1", "relative_enthalpy_kcal_per_mol": 0.3}
{"isomer": "C=CO[C@@H](/C=C/F)[C@H]1CO1", "relative_enthalpy_kcal_per_mol": 1.1}
{"isomer": "C=CO[C@@H](/C=C/F)[C@@H]1CO1", "relative_enthalpy_kcal_per_mol": 1.2}

C5H7F3O3S (±0.2 kcal/mol):

{"isomer": "C[S@@](=O)[C@H](CC(F)(F)F)C(=O)O", "relative_enthalpy_kcal_per_mol": 0.0}
{"isomer": "C[S@@](=O)[C@@H](CC(F)(F)F)C(=O)O", "relative_enthalpy_kcal_per_mol": 0.8}

C8H11FO (±0.2 kcal/mol):

{"isomer": "C=CC[C@@H](C=C)O/C=C\\F", "relative_enthalpy_kcal_per_mol": 0.0}
{"isomer": "C=CC[C@@H](C=C)O/C=C/F", "relative_enthalpy_kcal_per_mol": 1.1}

C10H13N3O4 (±0.3 kcal/mol):

{"isomer": "O=C[C@@H]1NCCCC[C@H]1OC(=O)c1ncon1", "relative_enthalpy_kcal_per_mol": 0.0}
{"isomer": "O=C[C@@H]1NCCCC[C@@H]1OC(=O)c1ncon1", "relative_enthalpy_kcal_per_mol": 2.5}

C9H8N4O4 (±0.7 kcal/mol):

{"isomer": "O=C(O)c1cnc2ccnc(N(O)CO)c2n1", "relative_enthalpy_kcal_per_mol": 0.0}
{"isomer": "O=C(NCc1ccccc1O)Oc1nnon1", "relative_enthalpy_kcal_per_mol": 24.2}
{"isomer": "N#Cc1cccc(C(=O)OC[N+](=O)[O-])c1NN", "relative_enthalpy_kcal_per_mol": 54.5}
{"isomer": "N#C[C@@](N)(Cc1ccc([N+](=O)[O-])cc1)[N+](=O)[O-]", "relative_enthalpy_kcal_per_mol": 101.3}

C6H9ClO2 (±0.4 kcal/mol):

{"isomer": "COC(=O)C/C=C/CCl", "relative_enthalpy_kcal_per_mol": 0.0}
{"isomer": "O=C(/C=C/CCO)CCl", "relative_enthalpy_kcal_per_mol": 11.2}

C12H18N4O4S2 (±0.3 kcal/mol):

{"isomer": "NC[C@@H](O[C@H]1[C@@H]2CCCS[C@@H]2OC[C@H]1[N+](=O)[O-])c1csnn1", "relative_enthalpy_kcal_per_mol": 0.0}
{"isomer": "NC[C@@H](O[C@@H]1[C@@H]2CCCS[C@H]2OC[C@@H]1[N+](=O)[O-])c1csnn1", "relative_enthalpy_kcal_per_mol": 0.5}
{"isomer": "NC[C@@H](O[C@@H]1[C@H]2CCCS[C@H]2OC[C@H]1[N+](=O)[O-])c1csnn1", "relative_enthalpy_kcal_per_mol": 1.9}
{"isomer": "NC[C@@H](O[C@H]1[C@@H]2CCCS[C@@H]2OC[C@@H]1[N+](=O)[O-])c1csnn1", "relative_enthalpy_kcal_per_mol": 2.1}

C16H18N4O2S (±0.3 kcal/mol):

{"isomer": "C#C/C(=N\\O)[C@@]1(CNc2cccc3nnoc23)CCCCCS1", "relative_enthalpy_kcal_per_mol": 0.0}
{"isomer": "C#C/C(=N/O)[C@@]1(CNc2cccc3nnoc23)CCCCCS1", "relative_enthalpy_kcal_per_mol": 5.7}